Distorted molecules, computed forces (meV/Å, ±9) and positions (Å). Atoms in the order of the SMILES, hydrogens last

CO/C=C/C(=O)OC

Energy above the relaxed shape: 296 meV

{"atoms": ["C", "O", "C", "C", "C", "O", "O", "C", "H", "H", "H", "H", "H", "H", "H", "H"],
 "forces": [[-47.0, 386.0, 250.0], [722.0, 1071.0, 288.0], [-5650.0, -4499.0, 219.0], [2072.0, 652.0, -716.0], [-155.0, -54.0, 73.0], [15.0, 27.0, 0.0], [-27.0, 49.0, 26.0], [24.0, 8.0, -3.0], [53.0, 22.0, -13.0], [-15.0, -17.0, 10.0], [-15.0, -9.0, 5.0], [2866.0, 2457.0, -5.0], [181.0, -79.0, -146.0], [-9.0, -2.0, -3.0], [0.0, -18.0, 6.0], [-14.0, 5.0, 8.0]],
 "positions": [[0.547, -2.465, -1.831], [1.541, -1.456, -1.732], [1.316, -0.366, -0.931], [0.135, -0.236, -0.217], [0.031, 0.981, 0.594], [0.86, 1.855, 0.684], [-1.144, 1.011, 1.255], [-1.332, 2.172, 2.068], [0.944, -3.216, -2.503], [0.35, -2.905, -0.853], [-0.377, -2.051, -2.237], [2.05, 0.305, -0.905], [-0.693, -0.925, -0.201], [-0.546, 2.243, 2.815], [-1.32, 3.071, 1.456], [-2.299, 2.042, 2.54]]}

CP(C)(=O)c1cccc([SiH3])c1

Energy above the relaxed shape: 447 meV

{"atoms": ["C", "P", "C", "O", "C", "C", "C", "C", "C", "Si", "C", "H", "H", "H", "H", "H", "H", "H", "H", "H", "H", "H", "H", "H"],
 "forces": [[229.0, 101.0, -31.0], [3223.0, -357.0, -118.0], [1942.0, 899.0, 567.0], [-2437.0, -306.0, 636.0], [-1928.0, 495.0, -1930.0], [3265.0, -2.0, -740.0], [-318.0, 717.0, -70.0], [1573.0, -354.0, 726.0], [-2137.0, 226.0, -2157.0], [-330.0, -171.0, 352.0], [-843.0, -145.0, 1241.0], [-188.0, 316.0, -80.0], [77.0, -112.0, 105.0], [-273.0, -158.0, 74.0], [-343.0, 140.0, -712.0], [-269.0, -413.0, -263.0], [-1536.0, -324.0, 399.0], [-1528.0, -250.0, 823.0], [486.0, -211.0, 380.0], [-84.0, -44.0, 369.0], [229.0, -36.0, 36.0], [-24.0, -72.0, -143.0], [-16.0, 168.0, 61.0], [1229.0, -111.0, 474.0]],
 "positions": [[-0.058, -0.735, -2.816], [0.681, 0.657, -1.937], [-0.492, 1.996, -2.042], [2.097, 0.977, -2.412], [0.721, 0.138, -0.169], [1.898, 0.142, 0.506], [1.974, -0.274, 1.818], [0.8, -0.562, 2.497], [-0.397, -0.556, 1.865], [-1.973, -1.045, 2.701], [-0.456, -0.213, 0.471], [0.595, -1.612, -2.712], [-0.163, -0.458, -3.868], [-1.035, -0.953, -2.408], [-0.542, 2.311, -3.06], [-0.053, 2.831, -1.461], [-1.407, 1.729, -1.615], [2.855, 0.402, -0.064], [2.914, -0.227, 2.314], [0.873, -0.838, 3.532], [-3.159, -0.56, 1.945], [-2.062, -2.51, 2.849], [-2.007, -0.526, 4.078], [-1.461, -0.175, -0.035]]}

NC/C=C\COc1ccccc1

Energy above the relaxed shape: 1202 meV

{"atoms": ["N", "C", "C", "C", "C", "O", "C", "C", "C", "C", "C", "C", "H", "H", "H", "H", "H", "H", "H", "H", "H", "H", "H", "H", "H"],
 "forces": [[701.0, 3470.0, 3123.0], [2277.0, -1878.0, -1205.0], [-4462.0, -130.0, -3433.0], [1297.0, -112.0, 1609.0], [906.0, -2707.0, -730.0], [-81.0, 1933.0, 247.0], [-448.0, 913.0, 665.0], [583.0, -1820.0, -1631.0], [-692.0, 1249.0, 2661.0], [1503.0, -2922.0, 2708.0], [-699.0, 493.0, -5278.0], [430.0, -842.0, -1722.0], [-1155.0, -552.0, -247.0], [134.0, -1960.0, -2844.0], [-1555.0, -76.0, -34.0], [84.0, 1033.0, 1741.0], [2751.0, 485.0, 434.0], [265.0, -21.0, 595.0], [-526.0, -441.0, 1429.0], [-860.0, 1558.0, -942.0], [50.0, 545.0, 1196.0], [-4.0, -482.0, -842.0], [-283.0, 1102.0, -152.0], [-371.0, 1267.0, 2135.0], [156.0, -108.0, 519.0]],
 "positions": [[1.32, 0.131, 2.676], [0.641, 1.436, 2.31], [1.203, 1.986, 1.048], [0.468, 2.14, -0.133], [-0.977, 1.903, -0.354], [-1.182, 0.959, -1.479], [-0.838, -0.335, -1.325], [-0.637, -0.945, -0.101], [-0.31, -2.316, -0.141], [-0.303, -3.056, -1.299], [-0.445, -2.416, -2.445], [-0.779, -1.057, -2.481], [2.306, 0.386, 2.912], [1.36, -0.421, 1.905], [-0.38, 1.235, 2.216], [0.822, 2.128, 3.061], [2.169, 2.277, 0.903], [0.935, 2.474, -1.068], [-1.49, 1.477, 0.456], [-1.484, 2.775, -0.594], [-0.748, -0.433, 0.801], [-0.152, -2.705, 0.878], [-0.052, -4.143, -1.242], [-0.332, -2.996, -3.464], [-0.967, -0.569, -3.443]]}

O=CN(CCc1ccccc1)Cc1ccncc1

Energy above the relaxed shape: 2099 meV

{"atoms": ["O", "C", "N", "C", "C", "C", "C", "C", "C", "C", "C", "C", "C", "C", "C", "N", "C", "C", "H", "H", "H", "H", "H", "H", "H", "H", "H", "H", "H", "H", "H", "H", "H", "H"],
 "forces": [[-231.0, 310.0, 485.0], [-1188.0, -959.0, -715.0], [2859.0, -851.0, 1079.0], [1442.0, 1689.0, -1528.0], [894.0, -1468.0, 3653.0], [1554.0, -3342.0, 637.0], [508.0, 55.0, 768.0], [-297.0, 2642.0, -2877.0], [-1949.0, -1202.0, 3156.0], [1197.0, 2094.0, -2927.0], [-461.0, 730.0, -720.0], [-1844.0, -2177.0, -4488.0], [689.0, -5685.0, -159.0], [869.0, 2820.0, -757.0], [602.0, -1510.0, -1042.0], [-85.0, -140.0, 802.0], [-1602.0, 4703.0, 1690.0], [115.0, 3285.0, -1503.0], [463.0, 411.0, 568.0], [-465.0, -223.0, -40.0], [-824.0, 556.0, 347.0], [456.0, 367.0, -1293.0], [-1617.0, 540.0, -1653.0], [127.0, -78.0, -1043.0], [-1174.0, -279.0, 2284.0], [479.0, -579.0, 238.0], [31.0, -690.0, 309.0], [187.0, -56.0, -220.0], [-557.0, 3680.0, 1772.0], [585.0, 39.0, 1782.0], [-336.0, -570.0, 426.0], [-1081.0, 177.0, 1037.0], [812.0, -4812.0, -1073.0], [-159.0, 526.0, 1003.0]],
 "positions": [[2.631, -0.653, -2.748], [1.443, -0.523, -2.525], [0.817, -0.591, -1.311], [1.687, -0.795, -0.114], [2.337, 0.605, 0.215], [1.332, 1.699, 0.571], [0.603, 1.55, 1.77], [-0.39, 2.431, 2.016], [-0.666, 3.49, 1.05], [-0.011, 3.501, -0.094], [1.038, 2.628, -0.349], [-0.536, -0.362, -1.077], [-1.234, -1.429, -0.359], [-2.152, -1.28, 0.648], [-2.77, -2.339, 1.259], [-2.549, -3.6, 0.904], [-1.603, -3.866, -0.025], [-0.914, -2.89, -0.658], [0.686, -0.509, -3.364], [1.148, -1.155, 0.746], [2.508, -1.498, -0.41], [3.027, 0.89, -0.526], [3.064, 0.386, 1.147], [0.856, 0.882, 2.612], [-0.983, 2.44, 2.847], [-1.466, 4.232, 1.206], [-0.202, 4.328, -0.804], [1.581, 2.687, -1.272], [-0.73, 0.502, -0.619], [-1.014, -0.293, -2.149], [-2.341, -0.223, 0.887], [-3.45, -2.179, 2.033], [-1.453, -4.818, -0.183], [-0.288, -3.179, -1.534]]}

C=CCN/C=C\C

Energy above the relaxed shape: 3060 meV

{"atoms": ["C", "C", "C", "N", "C", "C", "C", "H", "H", "H", "H", "H", "H", "H", "H", "H", "H", "H"],
 "forces": [[-12061.0, -3208.0, 4241.0], [14161.0, 2804.0, -5420.0], [-2666.0, 3711.0, -1167.0], [2702.0, -4909.0, -4930.0], [323.0, 5258.0, 3912.0], [-2025.0, -3505.0, 104.0], [22.0, -3069.0, 2002.0], [-757.0, 105.0, -511.0], [1046.0, 217.0, -341.0], [-899.0, -818.0, 2471.0], [1035.0, -974.0, -994.0], [-150.0, -1489.0, 127.0], [-2700.0, 2326.0, 5000.0], [1220.0, -1350.0, -3235.0], [310.0, 2329.0, 1023.0], [-521.0, 1512.0, -616.0], [-1787.0, -456.0, -504.0], [2748.0, 1515.0, -1162.0]],
 "positions": [[-1.216, 1.254, -1.236], [-0.168, 1.64, -1.628], [1.253, 1.063, -0.983], [1.004, 0.219, 0.105], [0.531, -1.158, -0.13], [-0.061, -1.761, 0.868], [-0.478, -1.129, 2.17], [-2.098, 1.625, -1.706], [-1.525, 0.637, -0.374], [0.057, 2.194, -2.661], [1.733, 0.645, -1.811], [1.771, 2.042, -0.723], [0.687, 0.782, 0.747], [0.865, -1.646, -0.932], [-0.291, -2.891, 0.62], [-0.911, -0.176, 2.123], [0.487, -1.002, 2.803], [-1.366, -1.793, 2.719]]}

C#CC/C=C\N[C@@H](C=C)B(O)O

Energy above the relaxed shape: 11087 meV

{"atoms": ["C", "C", "C", "C", "C", "N", "C", "C", "C", "B", "O", "O", "H", "H", "H", "H", "H", "H", "H", "H", "H", "H", "H", "H"],
 "forces": [[-1496.0, 1192.0, 2964.0], [1256.0, -2372.0, -5002.0], [7365.0, 6922.0, 2376.0], [-11233.0, -7279.0, -1729.0], [12227.0, 4426.0, 2102.0], [-2619.0, 250.0, -278.0], [-1561.0, -144.0, -2619.0], [5057.0, -8895.0, -2599.0], [-3940.0, 8773.0, 3690.0], [-22442.0, -4619.0, 4202.0], [1787.0, -1043.0, -153.0], [23846.0, 3603.0, -2748.0], [-1212.0, 34.0, 1116.0], [-3279.0, -2327.0, -786.0], [-718.0, -3695.0, -196.0], [1388.0, 2373.0, -2484.0], [-1729.0, 894.0, -224.0], [657.0, 281.0, 1598.0], [499.0, 480.0, 3070.0], [-3515.0, 1718.0, -476.0], [707.0, -952.0, -84.0], [3161.0, -3093.0, -853.0], [-1504.0, -730.0, 167.0], [-2704.0, 4202.0, -1052.0]],
 "positions": [[-1.201, -0.902, -2.767], [-1.942, -0.657, -1.758], [-3.004, -0.701, -0.728], [-2.057, -1.022, 0.558], [-1.304, -0.405, 1.289], [-0.274, 0.513, 0.482], [1.114, 0.694, 0.967], [1.952, -0.367, 0.553], [1.712, -1.582, -0.306], [1.767, 2.031, 0.432], [0.714, 3.109, 0.317], [2.708, 2.582, 0.232], [-0.391, -0.924, -3.529], [-3.705, -1.394, -0.611], [-3.166, 0.555, -0.585], [-2.618, -1.947, 1.31], [-0.628, -0.921, 2.048], [-0.427, 0.347, -0.546], [0.906, 0.651, 1.967], [3.196, -0.624, 0.929], [0.707, -1.552, -0.748], [2.478, -2.19, -0.379], [-0.129, 2.722, 0.41], [3.534, 1.627, 0.436]]}